Acidities (calculated, gas phase, 298.15 K, ±1.8 kJ/mol):

CC(O)CCCl

| ion formed | atom | deprotonation enthalpy (kJ/mol) |
| --- | --- | --- |
| CC([O-])CCCl | O | 1536 |

CC(O)CCF

| ion formed | atom | deprotonation enthalpy (kJ/mol) |
| --- | --- | --- |
| CC([O-])CCF | O | 1545 |

CC(O)CCN(C)C

| ion formed | atom | deprotonation enthalpy (kJ/mol) |
| --- | --- | --- |
| CC([O-])CCN(C)C | O | 1575 |

CC(O)CCS

| ion formed | atom | deprotonation enthalpy (kJ/mol) |
| --- | --- | --- |
| CC(O)CC[S-] | S | 1438 |

CC(O)CCS(C)(=O)=O

| ion formed | atom | deprotonation enthalpy (kJ/mol) |
| --- | --- | --- |
| CC([O-])CCS(C)(=O)=O | O | 1501 |
| [CH2-]S(=O)(=O)CCC(C)O | C | 1507 |
| CC(O)C[CH-]S(C)(=O)=O | C | 1508 |

CC(S)CCBr

| ion formed | atom | deprotonation enthalpy (kJ/mol) |
| --- | --- | --- |
| CC([S-])CCBr | S | 1445 |

CC(S)CCC(=O)O

| ion formed | atom | deprotonation enthalpy (kJ/mol) |
| --- | --- | --- |
| CC(S)CCC(=O)[O-] | O | 1419 |
| CC([S-])CCC(=O)O | S | 1455 |
| CC(S)C[CH-]C(=O)O | C | 1512 |

CC(S)CCC(F)(F)F

| ion formed | atom | deprotonation enthalpy (kJ/mol) |
| --- | --- | --- |
| CC([S-])CCC(F)(F)F | S | 1441 |